## Computed conformers (isolated molecules, atoms numbered as in the SMILES, hydrogens last, machine-learned potential, ±0.1 kcal/mol)

### CC(=O)[C@@H]1CN[C@H](OC(F)(F)F)N1

| conformer | shape | ΔE (kcal/mol) |
| --- | --- | --- |
| 1 | C1-C2-C4-C5 -66°; N6-C7-O8-C9 92°; C7-O8-C9-F10 65° | 0.00 |
| 2 | C1-C2-C4-C5 -63°; N6-C7-O8-C9 95°; C7-O8-C9-F10 -56° | 2.27 |
| 3 | C1-C2-C4-C5 151°; N6-C7-O8-C9 152°; C7-O8-C9-F10 -62° | 2.33 |
| 4 | C1-C2-C4-C5 -42°; N6-C7-O8-C9 93°; C7-O8-C9-F10 68° | 2.90 |
| 5 | C1-C2-C4-C5 86°; N6-C7-O8-C9 92°; C7-O8-C9-F10 64° | 4.22 |

### CC(=O)[C@@H]1CN[C@@]2(C[Si](C)(C)[C@@H](Cl)S(C)(=O)=O)C[C@H](S)[C@@H]2C1

| conformer | shape | ΔE (kcal/mol) |
| --- | --- | --- |
| 1 | C1-C2-C4-C5 171°; N6-C7-C8-Si9 52°; C7-C8-Si9-C10 37°; C8-Si9-C12-Cl13 164°; Si9-C12-S14-C15 163°; C2 on C4 equatorial; C8 on C7 axial; C18 on C7 equatorial; C19 on C21 equatorial | 0.00 |
| 2 | C1-C2-C4-C5 -174°; N6-C7-C8-Si9 52°; C7-C8-Si9-C10 33°; C8-Si9-C12-Cl13 153°; Si9-C12-S14-C15 167°; C2 on C4 equatorial; C8 on C7 axial; C18 on C7 equatorial; C19 on C21 equatorial | 1.25 |
| 3 | C1-C2-C4-C5 -178°; N6-C7-C8-Si9 50°; C7-C8-Si9-C10 42°; C8-Si9-C12-Cl13 65°; Si9-C12-S14-C15 -175°; C2 on C4 equatorial; C8 on C7 axial; C18 on C7 equatorial; C19 on C21 equatorial | 1.76 |
| 4 | C1-C2-C4-C5 86°; N6-C7-C8-Si9 45°; C7-C8-Si9-C10 -80°; C8-Si9-C12-Cl13 75°; Si9-C12-S14-C15 -171°; C2 on C4 equatorial; C8 on C7 axial; C18 on C7 equatorial; C19 on C21 equatorial | 2.76 |
| 5 | C1-C2-C4-C5 -177°; N6-C7-C8-Si9 57°; C7-C8-Si9-C10 40°; C8-Si9-C12-Cl13 64°; Si9-C12-S14-C15 -176°; C2 on C4 equatorial; C8 on C7 axial; C18 on C7 equatorial; C19 on C21 equatorial | 3.26 |

### CC(=O)[C@@H]1CN[C@]2(C[Si](C)(C)[C@@H](Cl)S(C)(=O)=O)C[C@H](S)[C@@H]2C1

| conformer | shape | ΔE (kcal/mol) |
| --- | --- | --- |
| 1 | C1-C2-C4-C5 -149°; N6-C7-C8-Si9 -59°; C7-C8-Si9-C10 -43°; C8-Si9-C12-Cl13 66°; Si9-C12-S14-C15 -177° | 0.00 |
| 2 | C1-C2-C4-C5 -154°; N6-C7-C8-Si9 -44°; C7-C8-Si9-C10 83°; C8-Si9-C12-Cl13 167°; Si9-C12-S14-C15 -79° | 1.17 |
| 3 | C1-C2-C4-C5 48°; N6-C7-C8-Si9 67°; C7-C8-Si9-C10 -158°; C8-Si9-C12-Cl13 -88°; Si9-C12-S14-C15 168° | 1.98 |
| 4 | C1-C2-C4-C5 -157°; N6-C7-C8-Si9 -48°; C7-C8-Si9-C10 -48°; C8-Si9-C12-Cl13 -179°; Si9-C12-S14-C15 -175° | 2.81 |
| 5 | C1-C2-C4-C5 -178°; N6-C7-C8-Si9 -60°; C7-C8-Si9-C10 85°; C8-Si9-C12-Cl13 69°; Si9-C12-S14-C15 -173° | 3.41 |

### CC(=O)[C@@H]1CN[C@@]2(NO)CCN[C@@H]12

| conformer | shape | ΔE (kcal/mol) |
| --- | --- | --- |
| 1 | C1-C2-C4-C5 -161°; N6-C7-N8-O9 56°; C7-N8-O9-H22 124° | 0.00 |
| 2 | C1-C2-C4-C5 -132°; N6-C7-N8-O9 54°; C7-N8-O9-H22 123° | 0.16 |
| 3 | C1-C2-C4-C5 -149°; N6-C7-N8-O9 53°; C7-N8-O9-H22 124° | 1.34 |
| 4 | C1-C2-C4-C5 -167°; N6-C7-N8-O9 -71°; C7-N8-O9-H22 124° | 1.49 |
| 5 | C1-C2-C4-C5 -95°; N6-C7-N8-O9 -178°; C7-N8-O9-H22 124° | 2.25 |

### CC(=O)[C@@H]1CN[C@@]2(NO)CCN[C@H]12

| conformer | shape | ΔE (kcal/mol) |
| --- | --- | --- |
| 1 | C1-C2-C4-C5 -161°; N6-C7-N8-O9 61°; C7-N8-O9-H22 127°; hydrogen bond N8-H···O3 2.09 Å | 0.00 |
| 2 | C1-C2-C4-C5 168°; N6-C7-N8-O9 70°; C7-N8-O9-H22 -127° | 1.58 |
| 3 | C1-C2-C4-C5 -170°; N6-C7-N8-O9 -177°; C7-N8-O9-H22 49°; hydrogen bond N8-H···O3 2.14 Å; hydrogen bond O9-H···N12 2.00 Å | 2.13 |

### CC(=O)[C@@H]1CN[C@]2(NO)CCN[C@@H]12

| conformer | shape | ΔE (kcal/mol) |
| --- | --- | --- |
| 1 | C1-C2-C4-C5 -74°; N6-C7-N8-O9 -81°; C7-N8-O9-H22 95° | 0.00 |
| 2 | C1-C2-C4-C5 169°; N6-C7-N8-O9 -78°; C7-N8-O9-H22 128° | 0.08 |
| 3 | C1-C2-C4-C5 -145°; N6-C7-N8-O9 -80°; C7-N8-O9-H22 94° | 0.36 |
| 4 | C1-C2-C4-C5 -71°; N6-C7-N8-O9 -167°; C7-N8-O9-H22 -72°; hydrogen bond O9-H···N12 2.13 Å | 0.70 |